# Enthalpies of isomers of C13H19N5O5S, calculated (isolated molecules, 298.15 K, machine-learned potential, ±1.4 kJ/mol)

| isomer | ΔH relative to the lowest isomer listed (kJ/mol) |
| --- | --- |
| CO[C@H]1[C@H](/C=N/O)N[C@@](C=O)(NC(=O)c2cnns2)CC[C@@H]1OC | 0.0 |
| CO[C@H]1[C@H](/C=N/O)N[C@](C=O)(NC(=O)c2cnns2)CC[C@@H]1OC | 2.5 |
| CO[C@H]1[C@H](OC)CC[C@@](C=O)(NC(=O)c2cnns2)N[C@H]1/C=N\O | 5.8 |
| CO[C@H]1[C@H](/C=N\O)N[C@](C=O)(NC(=O)c2cnns2)CC[C@@H]1OC | 19.5 |